Calculated effects of one substituent (gas phase, 298.15 K, ±0.02 eV)

**Bond dissociation enthalpy**

substituent: molecule; product; bond dissociation enthalpy (eV)
benzyl: O=C(O)C(Cc1ccccc1)NC(F)F; [O]C(=O)C(Cc1ccccc1)NC(F)F + [H]; 4.782
2-oxopropyl: CC(=O)CC(NC(F)F)C(=O)O; CC(=O)CC(NC(F)F)C([O])=O + [H]; 4.782
silyl: O=C(O)C([SiH3])NC(F)F; [O]C(=O)C([SiH3])NC(F)F + [H]; 4.812
phenyl: O=C(O)C(NC(F)F)c1ccccc1; [O]C(=O)C(NC(F)F)c1ccccc1 + [H]; 4.822
H: O=C(O)CNC(F)F; [O]C(=O)CNC(F)F + [H]; 4.833

aminomethyl: CC(=O)Oc1ccc2cc(CN)oc2c1; CC(=O)Oc1ccc2[c]c(CN)oc2c1 + [H]; 5.209
methyl: CC(=O)Oc1ccc2cc(C)oc2c1; CC(=O)Oc1ccc2[c]c(C)oc2c1 + [H]; 5.210
formyl: CC(=O)Oc1ccc2cc(C=O)oc2c1; CC(=O)Oc1ccc2[c]c(C=O)oc2c1 + [H]; 5.240
methylsulfonyl: CC(=O)Oc1ccc2cc(S(C)(=O)=O)oc2c1; CC(=O)Oc1ccc2[c]c(S(C)(=O)=O)oc2c1 + [H]; 5.287
fluoro: CC(=O)Oc1ccc2cc(F)oc2c1; CC(=O)Oc1ccc2[c]c(F)oc2c1 + [H]; 5.298

**Deprotonation enthalpy**

substituent: molecule; product; deprotonation enthalpy (eV)
bromo: C#Cc1ccc(Br)[nH]1; C#Cc1ccc(Br)[n-]1; 14.687
chloro: C#Cc1ccc(Cl)[nH]1; C#Cc1ccc(Cl)[n-]1; 14.717
hydroxy: C#Cc1ccc(O)[nH]1; C#Cc1ccc(O)[n-]1; 14.893
methylthio: C#Cc1ccc(SC)[nH]1; C#Cc1ccc(SC)[n-]1; 14.942
dimethylamino: C#Cc1ccc(N(C)C)[nH]1; C#Cc1ccc(N(C)C)[n-]1; 15.070